# Conformers (computed, isolated molecules, atoms numbered as in the SMILES, hydrogens last, from a machine-learned potential, ±0.004 eV)

## CP(C)[C@H]1C[C@H]1/C=C\OC(F)(F)F

conformer	shape	energy above the lowest (eV)
1	C1-P2-C4-C5 100°; C5-C6-C7-C8 -153°; C7-C8-O9-C10 -157°; C8-O9-C10-F11 -61°	0.000
2	C1-P2-C4-C5 -165°; C5-C6-C7-C8 -54°; C7-C8-O9-C10 176°; C8-O9-C10-F11 60°	0.105
3	C1-P2-C4-C5 -165°; C5-C6-C7-C8 -49°; C7-C8-O9-C10 170°; C8-O9-C10-F11 -179°	0.105
4	C1-P2-C4-C5 93°; C5-C6-C7-C8 -67°; C7-C8-O9-C10 166°; C8-O9-C10-F11 179°	0.110
5	C1-P2-C4-C5 93°; C5-C6-C7-C8 -72°; C7-C8-O9-C10 -174°; C8-O9-C10-F11 -59°	0.112

## CP(C)[C@H]1C[C@@H]1/C=C/OC(F)(F)F

conformer	shape	energy above the lowest (eV)
1	C1-P2-C4-C5 95°; C5-C6-C7-C8 147°; C7-C8-O9-C10 149°; C8-O9-C10-F11 -60°	0.000
2	C1-P2-C4-C5 -166°; C5-C6-C7-C8 -99°; C7-C8-O9-C10 170°; C8-O9-C10-F11 -60°	0.032
3	C1-P2-C4-C5 96°; C5-C6-C7-C8 25°; C7-C8-O9-C10 -157°; C8-O9-C10-F11 -179°	0.034
4	C1-P2-C4-C5 95°; C5-C6-C7-C8 148°; C7-C8-O9-C10 -1°; C8-O9-C10-F11 -60°	0.049
5	C1-P2-C4-C5 -165°; C5-C6-C7-C8 -100°; C7-C8-O9-C10 0°; C8-O9-C10-F11 -180°	0.089

## CP(C)[C@H]1C[C@@H]1/C=C\OC(F)(F)F

conformer	shape	energy above the lowest (eV)
1	C1-P2-C4-C5 99°; C5-C6-C7-C8 151°; C7-C8-O9-C10 -171°; C8-O9-C10-F11 -179°	0.000
2	C1-P2-C4-C5 97°; C5-C6-C7-C8 152°; C7-C8-O9-C10 -165°; C8-O9-C10-F11 -180°	0.001
3	C1-P2-C4-C5 92°; C5-C6-C7-C8 -129°; C7-C8-O9-C10 166°; C8-O9-C10-F11 -61°	0.059
4	C1-P2-C4-C5 97°; C5-C6-C7-C8 -147°; C7-C8-O9-C10 166°; C8-O9-C10-F11 -180°	0.063
5	C1-P2-C4-C5 95°; C5-C6-C7-C8 -35°; C7-C8-O9-C10 170°; C8-O9-C10-F11 -60°	0.078

## CP(C)[C@H]1C[C@H]1/C=C/S

conformer	shape	energy above the lowest (eV)
1	C1-P2-C4-C5 102°; C5-C6-C7-C8 -150°; C7-C8-S9-H22 2°	0.000
2	C1-P2-C4-C5 100°; C5-C6-C7-C8 -148°; C7-C8-S9-H22 142°	0.008
3	C1-P2-C4-C5 97°; C5-C6-C7-C8 -28°; C7-C8-S9-H22 -1°	0.066
4	C1-P2-C4-C5 98°; C5-C6-C7-C8 -19°; C7-C8-S9-H22 152°	0.071
5	C1-P2-C4-C5 -2°; C5-C6-C7-C8 -32°; C7-C8-S9-H22 0°	0.140